# Electron affinities of radicals, calculated (gas phase, 298.15 K, machine-learned potential, ±0.019 eV)

radical: anion | electron affinity (eV)
- [CH2]C(=O)N=CCF: [CH2-]C(=O)N=CCF | 2.275